# Computed heats of reaction (isolated molecules, 298.15 K, ±0.02 eV)

reaction	reaction enthalpy (eV)
OCC=CC(F)F + water, O ⇌ OCC(O)CC(F)F	-0.642
OCC=CC(F)F + hydrogen chloride, Cl ⇌ OCCC(Cl)C(F)F	-0.680
SC1COC(Br)C1 + chlorine, ClCl ⇌ SC1COC(Cl)(Br)C1 + hydrogen chloride, Cl	-1.150
SC1COC(Br)C1 + ammonia, N ⇌ NC1CC(S)CO1 + hydrogen bromide, Br	0.047
CC(=S)OCC(F)(F)F + methane, C ⇌ CC(F)(F)F + COC(C)=S	-0.069
CC(=S)OCC(F)(F)F + chlorine, ClCl ⇌ FC(F)(F)COC(=S)CCl + hydrogen chloride, Cl	-1.002
C=CC1CCC1C1CC1 + hydrogen, [H][H] ⇌ C=CC(CC)CC1CC1	-1.371
C=CC1CCC1C1CC1 + methane, C ⇌ ethylene, C=C + CC1CCC1C1CC1	0.237
COc1ccnnc1 + chlorine, ClCl ⇌ ClCOc1ccnnc1 + hydrogen chloride, Cl	-1.251
COc1ccnnc1 + chlorine, ClCl ⇌ COc1ccnnc1Cl + hydrogen chloride, Cl	-1.214
CCCC(N)CCO ⇌ CCCC(N)CC=O + hydrogen, [H][H]	0.757
CCCC(N)CCO + chlorine, ClCl ⇌ CCCC(N)C(Cl)CO + hydrogen chloride, Cl	-1.411
C#CC(C)(N)O + chlorine, ClCl ⇌ C#CC(N)(O)CCl + hydrogen chloride, Cl	-1.202
C#CC(C)(N)O + methane, C ⇌ acetylene, C#C + CC(C)(N)O	0.095
OCC1COC(S)C1 + chlorine, ClCl ⇌ OC(Cl)C1COC(S)C1 + hydrogen chloride, Cl	-1.463
OCC1COC(S)C1 + methane, C ⇌ CC1COC(S)C1 + methanol, CO	0.258
C=CCN=CCBr + hydrogen bromide, Br ⇌ BrCC=NCCCBr	-0.838
C=CCN=CCBr + hydrogen, [H][H] ⇌ CCCN=CCBr	-1.349
NC1OC1c1ccco1 + chlorine, ClCl ⇌ NC1(Cl)OC1c1ccco1 + hydrogen chloride, Cl	-1.272
NC1OC1c1ccco1 + nitric acid, O[N+](=O)[O-] ⇌ NC1OC1c1occc1[N+](=O)[O-] + water, O	-1.173